**Calculated enthalpies of homolysis of Fc1cnc(-c2ccccc2)nc1 (gas phase, 298.15 K, machine-learned potential, ±0.6 kcal/mol)**

bond: radicals formed; enthalpy of homolysis (kcal/mol)
C-F: [F] + [c]1cnc(-c2ccccc2)nc1; 125.1
C-C: Fc1cn[c]nc1 + [c]1ccccc1; 118.6
C-H: Fc1cnc(-c2[c]cccc2)nc1 + [H]; 113.8
C-H: Fc1cnc(-c2cc[c]cc2)nc1 + [H]; 112.8
C-H: Fc1cnc(-c2c[c]ccc2)nc1 + [H]; 112.8
C-H: Fc1[c]nc(-c2ccccc2)nc1 + [H]; 106.8